**Geometry, computed (isolated molecules, Å, at the energy minimum)**

FC(F)(F)[C@@H]1S[C@@H]2[C@@H]1CCC[C@@H]1CCO[C@@H]12, C11H15F3OS

Rotational constants (GHz): 0.971, 0.326, 0.276

31
FC(F)(F)[C@@H]1S[C@@H]2[C@@H]1CCC[C@@H]1CCO[C@@H]12
H 0.71 2.97 -0.13
H -1.81 0.09 -0.31
H 1.98 -0.18 3.27
H 1.24 2.44 2.77
H 0.80 -1.42 -0.12
F -2.34 -1.15 -2.53
C 1.04 0.27 2.96
F -2.38 -3.31 -2.61
C -0.79 -2.34 -1.17
C -0.02 -1.08 -0.75
C 1.19 1.55 2.15
H 2.02 0.71 -0.43
C 0.26 1.97 -0.21
H 2.10 1.50 1.56
H -0.67 2.11 -0.76
C -0.05 1.54 1.24
O 0.39 -0.63 2.08
H 0.41 0.44 3.85
S -1.84 -2.24 0.32
H 1.66 1.72 -1.80
H -0.20 -3.25 -1.24
C 1.20 1.09 -1.05
C -0.64 0.12 1.46
H -0.29 0.30 -2.38
C 0.52 -0.08 -1.76
H -1.48 0.20 2.16
C -1.58 -2.25 -2.46
H -0.78 2.26 1.62
F -0.75 -2.22 -3.51
C -1.10 -0.56 0.20
H 1.23 -0.57 -2.42

FC(F)(F)[C@@H]1S[C@@H]2[C@@H]1CCC[C@@H]1CCO[C@H]12, C11H15F3OS

Rotational constants (GHz): 0.902, 0.318, 0.261

31
FC(F)(F)[C@@H]1S[C@@H]2[C@@H]1CCC[C@@H]1CCO[C@H]12
H -0.20 -2.33 2.64
C 0.27 1.37 -0.30
H 1.47 3.25 -0.52
H 1.23 -0.43 1.55
H -2.61 1.41 0.91
C 1.07 0.08 -0.51
C -1.19 1.32 -0.72
C -0.29 -2.62 1.60
H 0.89 -3.97 0.34
C 1.30 2.28 -1.00
F 0.03 3.41 -2.62
C -0.52 -1.38 0.74
C 1.06 2.57 -2.46
C 0.92 -0.90 0.61
F 2.13 3.14 -3.03
C 1.03 -3.17 1.06
O 1.68 -2.08 0.38
C -1.48 -0.34 1.33
H -1.26 0.80 -1.67
F 0.77 1.47 -3.18
H 1.69 -3.53 1.85
H -1.56 2.33 -0.90
H -2.90 0.11 -0.22
H -2.30 -0.86 1.83
C -2.11 0.63 0.32
S 2.62 1.05 -0.72
H -1.10 -3.35 1.52
H 0.34 1.63 0.76
H -0.86 -1.69 -0.25
H 0.83 -0.41 -1.45
H -0.95 0.21 2.11

FC(F)(F)[C@@H]1S[C@@H]2[C@@H]1CCC[C@H]1CCO[C@H]12, C11H15F3OS

Rotational constants (GHz): 0.924, 0.320, 0.262

31
FC(F)(F)[C@@H]1S[C@@H]2[C@@H]1CCC[C@H]1CCO[C@H]12
C 2.07 0.56 1.83
H 1.20 -1.20 1.01
H -2.79 -0.85 -0.58
H -0.85 0.76 2.13
F 2.86 2.39 3.07
O 0.69 0.60 -2.47
C -0.83 -0.87 -1.37
C 0.86 0.60 -0.11
S 2.60 1.12 0.18
C -0.07 -0.04 -3.48
H -0.24 0.68 -4.29
C -1.52 -1.03 1.13
H -1.20 -2.07 1.04
C 1.76 1.70 2.77
H -1.87 -1.28 -3.26
C -0.48 -0.25 1.94
C 0.85 -0.18 1.22
H 0.22 1.47 -0.08
F 1.26 1.23 3.93
H -2.02 0.38 -2.67
F 0.86 2.56 2.28
H 2.79 -0.08 2.35
H 1.35 -1.02 -1.39
C 0.59 -0.23 -1.33
H 0.47 -0.90 -3.88
H -1.91 0.61 -0.23
H -0.35 -0.72 2.91
H -2.45 -1.04 1.71
C -1.81 -0.48 -0.27
C -1.34 -0.47 -2.76
H -0.71 -1.96 -1.32